# Calculated reaction enthalpies from bond strengths (gas phase, 298.15 K, bond dissociation enthalpies in kJ/mol, ±2 kJ/mol)

CSCC(C)C(N)=O + OO → CSCC(O)C(N)=O + CO; broken C-C in CSCC(C)C(N)=O 344.5, O-O in OO 209.5; formed C-O in CSCC(O)C(N)=O 385.1, C-O in CO 384.1; ΔH 554.0 - 769.2 = -215.2 kJ/mol

COCC(=O)CSC + ClCl → Cl + COCC(=O)C(Cl)SC; broken H-C in COCC(=O)CSC 349.6, Cl-Cl in ClCl 242.0; formed H-Cl in Cl 431.1, C-Cl in COCC(=O)C(Cl)SC 264.1; ΔH 591.6 - 695.2 = -103.6 kJ/mol

N#CC(Br)CCC=O + C → CC#N + O=CCCCBr; broken C-C in N#CC(Br)CCC=O 478.8, C-H in C 438.0; formed C-C in CC#N 511.7, C-H in O=CCCCBr 414.7; ΔH 916.8 - 926.4 = -9.6 kJ/mol